**Bond lengths and angles (calculated, isolated molecules, atoms numbered as in the SMILES, hydrogens last)**

CP(C)[C@H]1O[C@@H]1c1ccccc1:

bond: length (Å)
C1-P2: 1.834
P2-C3: 1.838
P2-C4: 1.831
C4-O5: 1.440
O5-C6: 1.430
C6-C7: 1.484
C7:C8: 1.393
C8:C9: 1.391
C9:C10: 1.390
C10:C11: 1.392
C11:C12: 1.389
C6-C4: 1.471
C12:C7: 1.394

angle: value (degrees)
C1-P2-C3: 99.2
C1-P2-C4: 100.0
C3-P2-C4: 97.1
P2-C4-O5: 119.8
P2-C4-C6: 124.4
O5-C4-C6: 58.8
C4-O5-C6: 61.7
O5-C6-C7: 117.0
O5-C6-C4: 59.5
C7-C6-C4: 121.5
C6-C7-C8: 119.7
C6-C7-C12: 120.8
C8-C7-C12: 119.5
C7-C8-C9: 120.3

C=C(/C=C/[C@H]1CO1)CC:

bond: length (Å)
C1=C2: 1.342
C2-C3: 1.462
C3=C4: 1.340
C4-C5: 1.470
C5-C6: 1.466
C6-O7: 1.425
C2-C8: 1.504
C8-C9: 1.529
O7-C5: 1.437

angle: value (degrees)
C1-C2-C3: 119.3
C1-C2-C8: 121.2
C3-C2-C8: 119.5
C2-C3-C4: 125.9
C3-C4-C5: 122.6
C4-C5-C6: 121.2
C4-C5-O7: 116.0
C6-C5-O7: 58.8
C5-C6-O7: 59.6
C6-O7-C5: 61.6
C2-C8-C9: 112.7

O=[N+]([O-])c1ccc(CCCCCO)cc1:

bond: length (Å)
O1=N2: 1.222
N2-O3: 1.222
N2-C4: 1.466
C4:C5: 1.385
C5:C6: 1.389
C6:C7: 1.395
C7-C8: 1.503
C8-C9: 1.532
C9-C10: 1.521
C10-C11: 1.522
C11-C12: 1.512
C12-O13: 1.423
C7:C14: 1.397
C14:C15: 1.386
C15:C4: 1.387

angle: value (degrees)
O1-N2-O3: 124.7
O1-N2-C4: 117.6
O3-N2-C4: 117.7
N2-C4-C5: 118.9
N2-C4-C15: 118.9
C5-C4-C15: 122.2
C4-C5-C6: 118.4
C5-C6-C7: 121.2
C6-C7-C8: 121.2
C6-C7-C14: 118.7
C8-C7-C14: 120.1
C7-C8-C9: 112.5
C8-C9-C10: 113.3
C9-C10-C11: 112.2

NNc1nnncc1CCc1cncc2ccccc12:

bond: length (Å)
N1-N2: 1.410
N2-C3: 1.366
C3:N4: 1.339
N4:N5: 1.325
N5:N6: 1.310
N6:C7: 1.346
C7:C8: 1.372
C8-C9: 1.501
C9-C10: 1.543
C10-C11: 1.504
C11:C12: 1.375
C12:N13: 1.359
N13:C14: 1.311
C14:C15: 1.418
C15:C16: 1.414
C16:C17: 1.371
C17:C18: 1.412
C18:C19: 1.372
C19:C20: 1.418
C8:C3: 1.408
C20:C11: 1.427
C20:C15: 1.416

angle: value (degrees)
N1-N2-C3: 120.6
N2-C3-N4: 116.5
N2-C3-C8: 122.2
N4-C3-C8: 121.3
C3-N4-N5: 120.6
N4-N5-N6: 121.7
N5-N6-C7: 118.5
N6-C7-C8: 124.3
C7-C8-C9: 121.6
C7-C8-C3: 113.4
C9-C8-C3: 124.9
C8-C9-C10: 113.4
C9-C10-C11: 112.5
C10-C11-C12: 118.9

O=S(=O)(N[C@H]1NCC[C@H]2O[C@@H]3N[C@@H]3[C@H]12)c1ccc2nncnc2c1:

bond: length (Å)
O1=S2: 1.426
S2=O3: 1.430
S2-N4: 1.633
N4-C5: 1.455
C5-N6: 1.460
N6-C7: 1.470
C7-C8: 1.532
C8-C9: 1.503
C9-O10: 1.428
O10-C11: 1.396
C11-N12: 1.465
N12-C13: 1.490
C13-C14: 1.503
S2-C15: 1.767
C15:C16: 1.421
C16:C17: 1.365
C17:C18: 1.418
C18:N19: 1.361
N19:N20: 1.299
N20:C21: 1.364
C21:N22: 1.311
N22:C23: 1.353
C23:C24: 1.418
C14-C5: 1.509
C24:C15: 1.366
C14-C9: 1.527
C23:C18: 1.408
C13-C11: 1.474

angle: value (degrees)
O1-S2-O3: 121.2
O1-S2-N4: 106.1
O1-S2-C15: 109.2
O3-S2-N4: 111.0
O3-S2-C15: 107.1
N4-S2-C15: 100.4
S2-N4-C5: 118.0
N4-C5-N6: 109.9
N4-C5-C14: 111.1
N6-C5-C14: 106.9
C5-N6-C7: 114.7
N6-C7-C8: 112.0
C7-C8-C9: 105.1
C8-C9-O10: 117.1